## Enthalpies of isomers, calculated (gas phase, 298.15 K, ±0.3 kcal/mol)

### C8H15FO2Si

| isomer | enthalpy above the lowest of these (kcal/mol) |
| --- | --- |
| C[Si](C)(C)CC(=O)/C=C(\O)CF | 0.0 |
| C[Si](C)(C)CC(=O)/C=C(/O)CF | 7.6 |

### C12H11NO

| isomer | enthalpy above the lowest of these (kcal/mol) |
| --- | --- |
| CC#Cc1cccc(/C=C/C(N)=O)c1 | 0.0 |
| CC#Cc1cccc(/C=C\C(N)=O)c1 | 4.0 |

### C10H21N3O

| isomer | enthalpy above the lowest of these (kcal/mol) |
| --- | --- |
| NC[C@@]1(O[C@@H]2CCCNC2)CCCN1 | 0.0 |
| NC[C@@]1(O[C@H]2CCCNC2)CCCN1 | 0.5 |

### C6H8FNO

| isomer | enthalpy above the lowest of these (kcal/mol) |
| --- | --- |
| C=CN1C[C@@H](F)CC1=O | 0.0 |
| CC(=O)[C@@H](C#N)CCF | 6.5 |
| OCc1ccc(CF)[nH]1 | 9.2 |
| CC#CC[C@@H](F)C(N)=O | 21.0 |
| O=C1N[C@@H](F)[C@@H]1C1CC1 | 21.8 |
| C#CCN(C=O)CCF | 42.4 |

### C15H23FN2O3S3

| isomer | enthalpy above the lowest of these (kcal/mol) |
| --- | --- |
| O=C[C@@H]1[C@H]2CCC[C@@H](NS(=O)(=O)[C@@H]3CSC[C@@H]4SC[C@@H]43)[C@H]2N[C@H]1F | 0.0 |
| O=C[C@@H]1[C@@H]2CCC[C@@H](NS(=O)(=O)[C@@H]3CSC[C@@H]4SC[C@H]43)[C@H]2N[C@H]1F | 3.4 |
| O=C[C@@H]1[C@@H]2CCC[C@@H](NS(=O)(=O)[C@H]3CSC[C@H]4SC[C@@H]43)[C@@H]2N[C@H]1F | 6.2 |
| O=C[C@@H]1[C@@H]2CCC[C@@H](NS(=O)(=O)[C@@H]3CSC[C@H]4SC[C@H]34)[C@@H]2N[C@H]1F | 10.0 |

### C5H10OSi

| isomer | enthalpy above the lowest of these (kcal/mol) |
| --- | --- |
| CC(=O)/C=C(/C)[SiH3] | 0.0 |
| CC(=O)/C(C)=C\[SiH3] | 0.4 |
| C=C/C=C(\O)C[SiH3] | 11.7 |
| C=CC/C(O)=C/[SiH3] | 13.9 |
| C/C(=C/[SiH3])[C@@H]1CO1 | 30.0 |